## Enthalpies of isomers (computed, isolated molecules, 298.15 K)

### C5H10BrN (±1.4 kJ/mol)

{"isomer": "BrC1CCNCC1", "delta_h_relative_to_the_lowest_isomer_listed_kj_per_mol": 0.0}
{"isomer": "C=C[C@@H](Br)CCN", "delta_h_relative_to_the_lowest_isomer_listed_kj_per_mol": 60.1}
{"isomer": "BrN1CCCCC1", "delta_h_relative_to_the_lowest_isomer_listed_kj_per_mol": 78.6}
{"isomer": "C[C@@H]1CCN(Br)C1", "delta_h_relative_to_the_lowest_isomer_listed_kj_per_mol": 95.0}
{"isomer": "CN(C)C/C=C\\Br", "delta_h_relative_to_the_lowest_isomer_listed_kj_per_mol": 115.4}

### C12H9F2N3O2 (±1.2 kJ/mol)

{"isomer": "C#Cc1nnnc2c1C[C@@H]([C@H](C(F)F)[C@H](O)C#C)O2", "delta_h_relative_to_the_lowest_isomer_listed_kj_per_mol": 0.0}
{"isomer": "C#Cc1nnnc2c1C[C@@H]([C@H](C(F)F)[C@@H](O)C#C)O2", "delta_h_relative_to_the_lowest_isomer_listed_kj_per_mol": 3.0}
{"isomer": "C#Cc1nnnc2c1C[C@@H]([C@@H](C(F)F)[C@H](O)C#C)O2", "delta_h_relative_to_the_lowest_isomer_listed_kj_per_mol": 3.5}
{"isomer": "C#Cc1nnnc2c1C[C@@H]([C@@H](C(F)F)[C@@H](O)C#C)O2", "delta_h_relative_to_the_lowest_isomer_listed_kj_per_mol": 5.0}

### C12H20N6O2 (±4 kJ/mol)

{"isomer": "CNc1ccnnc1NC(=O)N[C@@H]1CCCN(C)[C@H]1O", "delta_h_relative_to_the_lowest_isomer_listed_kj_per_mol": 0.0}
{"isomer": "CC(C)NNCC(=O)Nc1nc(C=O)nc(C(C)C)n1", "delta_h_relative_to_the_lowest_isomer_listed_kj_per_mol": 28.6}
{"isomer": "CNc1n[nH]c(OCc2[nH]cc(CN)c2CCOC)n1", "delta_h_relative_to_the_lowest_isomer_listed_kj_per_mol": 96.1}
{"isomer": "CC(=O)N(c1nnc[nH]1)[C@@H](C)[C@@H]1CCCCN1/C=N/O", "delta_h_relative_to_the_lowest_isomer_listed_kj_per_mol": 127.6}
{"isomer": "O[C@@H](c1nn[nH]n1)[C@@]12CCN[C@@H]1NC[C@@H]1CCOC[C@H]12", "delta_h_relative_to_the_lowest_isomer_listed_kj_per_mol": 160.1}
{"isomer": "Cn1nnnc1OCC/N=C/[C@@H]1CNCC[C@H](C=O)C1", "delta_h_relative_to_the_lowest_isomer_listed_kj_per_mol": 256.7}
{"isomer": "C(=N/COc1nnn[nH]1)/[C@@H]1CCOC[C@@H]2CNCC[C@H]21", "delta_h_relative_to_the_lowest_isomer_listed_kj_per_mol": 265.0}

### C16H23N3O4S (±1.4 kJ/mol)

{"isomer": "NS(=O)(=O)[C@@]12CCNCC[C@@H]1N(COc1ccc3c(c1)CC3)CO2", "delta_h_relative_to_the_lowest_isomer_listed_kj_per_mol": 0.0}
{"isomer": "NS(=O)(=O)[C@@]12CCNCC[C@H]1N(COc1ccc3c(c1)CC3)CO2", "delta_h_relative_to_the_lowest_isomer_listed_kj_per_mol": 15.2}

### C11H21NO (±1 kJ/mol)

{"isomer": "C1CC[C@@H]2CCNCCC[C@@H]2OC1", "delta_h_relative_to_the_lowest_isomer_listed_kj_per_mol": 0.0}
{"isomer": "C1CC[C@@H]2CCNCCC[C@H]2OC1", "delta_h_relative_to_the_lowest_isomer_listed_kj_per_mol": 4.8}

### C13H11NO3 (±1.1 kJ/mol)

{"isomer": "C=C(CO/C=C\\c1ccc(C#N)cc1)C(=O)O", "delta_h_relative_to_the_lowest_isomer_listed_kj_per_mol": 0.0}
{"isomer": "C=C(CO/C=C/c1ccc(C#N)cc1)C(=O)O", "delta_h_relative_to_the_lowest_isomer_listed_kj_per_mol": 0.7}

### C13H23N3O4 (±1.3 kJ/mol)

{"isomer": "NC(=O)CCO[C@@]1(C(=O)O)C[C@@H]2NCCCC[C@H]2CN1", "delta_h_relative_to_the_lowest_isomer_listed_kj_per_mol": 0.0}
{"isomer": "NC(=O)CCO[C@@]1(C(=O)O)C[C@H]2NCCCC[C@@H]2CN1", "delta_h_relative_to_the_lowest_isomer_listed_kj_per_mol": 5.4}
{"isomer": "NC(=O)CCO[C@@]1(C(=O)O)C[C@@H]2NCCCC[C@@H]2CN1", "delta_h_relative_to_the_lowest_isomer_listed_kj_per_mol": 5.8}
{"isomer": "NC(=O)CCO[C@@]1(C(=O)O)C[C@H]2NCCCC[C@H]2CN1", "delta_h_relative_to_the_lowest_isomer_listed_kj_per_mol": 10.9}

### C5H8FNO2 (±0.8 kJ/mol)

{"isomer": "COC(=O)[C@@H]1C[N@@]1CF", "delta_h_relative_to_the_lowest_isomer_listed_kj_per_mol": 0.0}
{"isomer": "COC(=O)[C@@H]1C[N@]1CF", "delta_h_relative_to_the_lowest_isomer_listed_kj_per_mol": 11.3}